Calculated tautomers (gas phase, 298.15 K, ±0.4 kcal/mol)

{"tautomer_a": "S=c1ncc(Cl)c[nH]1", "tautomer_b": "Sc1ncc(Cl)cn1", "delta_h_a_to_b_kcal_per_mol": -9.0, "delta_g_a_to_b_kcal_per_mol": -9.0}